Relaxed molecules, calculated positions (Å). Atoms in no particular order

21
C10H7ClO3
Cl 4.576 -0.423 1.161
C -0.999 0.627 -0.768
C -1.402 1.860 -1.024
H -2.907 -0.100 -1.413
C -2.412 -1.139 0.354
C 0.369 0.379 -0.294
O -2.853 -0.241 1.252
C 2.090 -1.173 0.421
H 3.259 2.004 0.494
C 2.566 1.190 0.346
H -3.101 -0.740 2.041
C 1.277 1.429 -0.098
C 2.967 -0.118 0.604
H -1.603 -1.269 -1.590
H 0.126 -1.761 -0.156
O -1.757 2.940 -1.258
H 2.412 -2.183 0.626
C -2.000 -0.486 -0.946
C 0.797 -0.923 -0.026
H 0.975 2.450 -0.294
O -2.378 -2.322 0.569

Bonds of each atom but hydrogen, with their lengths:
Cl1: C13 1.730
C2: C3 1.322, C6 1.469, C18 1.507
C3: C2 1.322, O16 1.161
C5: O7 1.344, C18 1.512, O21 1.203
C6: C2 1.469, C12 1.402, C19 1.396
O7: C5 1.344, H11 0.966
C8: C13 1.384, H17 1.080, C19 1.391
C10: H9 1.079, C12 1.384, C13 1.392
C12: C6 1.402, C10 1.384, H20 1.083
C13: Cl1 1.730, C8 1.384, C10 1.392
O16: C3 1.161
C18: C2 1.507, H4 1.091, C5 1.512, H14 1.089
C19: C6 1.396, C8 1.391, H15 1.081
O21: C5 1.203

Double bonds: C2=C3, C3=O16, C5=O21
Aromatic bonds: C6:C12, C6:C19, C8:C13, C8:C19, C10:C12, C10:C13

SMILES: O=C=C(CC(=O)O)c1ccc(Cl)cc1

Atoms in the order of the SMILES: O16, C3, C2, C18, C5, O21, O7, C6, C19, C8, C13, Cl1, C10, C12

---

20
C7H9NO3
C 2.800 0.371 -0.933
N -1.596 -1.618 2.481
H 0.908 2.378 0.785
O 2.316 1.087 0.185
O -3.032 -2.353 0.880
H 3.750 -0.065 -0.641
H -0.674 0.995 -2.396
H 1.206 2.406 -0.963
H 2.111 -0.425 -1.228
C -1.728 -0.451 -1.028
C -0.040 0.836 -0.326
H 2.953 1.038 -1.786
C -2.112 -1.635 1.227
H -0.802 -1.050 2.706
C 1.103 1.757 -0.087
C -0.788 0.547 -1.424
O -0.452 0.083 0.729
C -1.478 -0.696 0.283
H -1.960 -2.270 3.149
H -2.487 -0.934 -1.616

Bonds of each atom but hydrogen, with their lengths:
C1: O4 1.413, H6 1.085, H9 1.093, H12 1.094
N2: C13 1.356, H14 1.002, H19 1.002
O4: C1 1.413, C15 1.412
O5: C13 1.218
C10: C16 1.427, C18 1.357, H20 1.075
C11: C15 1.487, C16 1.360, O17 1.360
C13: N2 1.356, O5 1.218, C18 1.475
C15: H3 1.088, O4 1.412, H8 1.095, C11 1.487
C16: H7 1.076, C10 1.427, C11 1.360
O17: C11 1.360, C18 1.363
C18: C10 1.357, C13 1.475, O17 1.363

Double bond: O5=C13
Aromatic bonds: C10:C16, C10:C18, C11:C16, C11:O17, O17:C18

SMILES: COCc1ccc(C(N)=O)o1

Atoms in the order of the SMILES: C1, O4, C15, C11, C16, C10, C18, C13, N2, O5, O17

---

27
C11H14O2
H -0.246 1.998 0.468
C 1.901 -1.507 1.366
H 0.225 1.262 2.557
H 1.419 0.239 3.358
H -1.429 -2.010 -2.148
H -0.137 -0.439 2.859
H 1.984 1.893 0.804
C -1.159 -1.140 -1.567
H -4.095 1.199 -3.696
O -3.439 1.302 -2.996
C 2.370 0.877 0.870
C -1.820 0.060 -1.808
C -2.867 0.086 -2.854
C 0.185 -0.088 0.158
H 3.150 0.862 1.633
H 2.664 -1.477 2.144
H -1.992 2.124 -1.247
C -1.481 1.191 -1.065
C 1.267 -0.125 1.230
C -0.493 1.110 -0.098
C -0.168 -1.209 -0.595
H 1.166 -2.260 1.649
H 0.329 -2.153 -0.431
O -3.196 -0.858 -3.525
C 0.654 0.260 2.581
H 2.823 0.624 -0.089
H 2.381 -1.821 0.440

Bonds of each atom but hydrogen, with their lengths:
C2: H16 1.090, C19 1.527, H22 1.090, H27 1.089
C8: H5 1.080, C12 1.391, C21 1.390
O10: H9 0.965, C13 1.351
C11: H7 1.089, H15 1.091, C19 1.533, H26 1.090
C12: C8 1.391, C13 1.480, C18 1.395
C13: O10 1.351, C12 1.480, O24 1.204
C14: C19 1.524, C20 1.400, C21 1.396
C18: C12 1.395, H17 1.079, C20 1.385
C19: C2 1.527, C11 1.533, C14 1.524, C25 1.533
C20: H1 1.082, C14 1.400, C18 1.385
C21: C8 1.390, C14 1.396, H23 1.079
O24: C13 1.204
C25: H3 1.090, H4 1.091, H6 1.092, C19 1.533

Double bond: C13=O24
Aromatic bonds: C8:C12, C8:C21, C12:C18, C14:C20, C14:C21, C18:C20

SMILES: CC(C)(C)c1ccc(C(=O)O)cc1

Atoms in the order of the SMILES: C25, C19, C11, C2, C14, C21, C8, C12, C13, O24, O10, C18, C20

---

12
C3H4F3NS
C 1.489 -0.222 0.174
H -1.148 1.975 0.789
C 0.610 -0.214 -1.066
H 1.166 -0.179 -1.997
C -1.431 -0.264 0.123
F 1.172 0.765 1.022
S -2.249 1.322 0.400
H -0.875 -0.550 1.013
F 1.399 -1.372 0.850
N -0.655 -0.229 -1.105
H -2.241 -0.973 -0.028
F 2.764 -0.059 -0.174

Bonds of each atom but hydrogen, with their lengths:
C1: C3 1.520, F6 1.339, F9 1.337, F12 1.332
C3: C1 1.520, H4 1.085, N10 1.266
C5: S7 1.806, H8 1.088, N10 1.453, H11 1.087
F6: C1 1.339
S7: H2 1.338, C5 1.806
F9: C1 1.337
N10: C3 1.266, C5 1.453
F12: C1 1.332

Double bond: C3=N10

SMILES: FC(F)(F)/C=N\CS

Atoms in the order of the SMILES: F9, C1, F12, F6, C3, N10, C5, S7

---

28
C10H16OS
H -0.868 -1.576 -1.563
C 0.004 0.156 -0.594
H 1.185 -0.687 4.140
C -1.238 0.498 0.174
H 2.737 -1.689 4.217
H 2.753 1.954 2.234
C -1.689 1.736 0.367
C -1.189 0.168 -2.803
H -3.106 0.404 -3.721
O -0.724 1.154 -3.330
H 0.568 0.408 2.112
H 0.472 1.085 -0.930
C 1.442 0.103 1.534
C -0.348 -0.658 -1.848
C 0.985 -0.632 0.275
S 2.330 1.616 1.012
H 1.863 -0.901 -0.319
H 0.571 -0.933 -2.368
H -1.156 2.590 -0.029
H -1.791 -0.344 0.586
H -3.133 -0.307 -2.084
H 3.227 -1.126 1.890
H -2.597 1.925 0.923
C 2.071 -1.061 3.644
H 0.512 -1.567 0.592
C -2.606 -0.276 -3.040
H -2.611 -1.289 -3.445
C 2.331 -0.753 2.374

Bonds of each atom but hydrogen, with their lengths:
C2: C4 1.500, H12 1.093, C14 1.536, C15 1.529
C4: C2 1.500, C7 1.332, H20 1.088
C7: C4 1.332, H19 1.082, H23 1.081
C8: O10 1.211, C14 1.517, C26 1.504
O10: C8 1.211
C13: H11 1.091, C15 1.528, S16 1.830, C28 1.493
C14: H1 1.093, C2 1.536, C8 1.517, H18 1.091
C15: C2 1.529, C13 1.528, H17 1.094, H25 1.095
S16: H6 1.337, C13 1.830
C24: H3 1.082, H5 1.080, C28 1.332
C26: C8 1.504, H9 1.085, H21 1.092, H27 1.091
C28: C13 1.493, H22 1.085, C24 1.332

Double bonds: C4=C7, C8=O10, C24=C28

SMILES: C=C[C@H](CC(C)=O)C[C@H](S)C=C

Atoms in the order of the SMILES: C7, C4, C2, C14, C8, C26, O10, C15, C13, S16, C28, C24

---

29
C12H15NO
H 0.748 -1.651 -0.434
H 1.922 -1.565 -2.973
C 0.518 0.257 3.119
H -2.332 0.162 0.536
H 0.410 -2.424 -2.761
N -0.931 1.404 4.695
H -0.320 1.070 5.422
C 0.306 0.170 -1.490
H -2.722 1.156 2.748
C 1.725 0.675 -1.320
H -0.540 0.116 -4.862
C -0.279 -0.341 0.908
H 1.934 1.640 -1.816
H -0.957 -1.417 -0.804
C 0.188 -0.296 -2.927
O 2.603 0.076 -0.749
C -0.051 -0.911 -0.465
H -0.355 1.033 -1.362
C 0.874 -1.583 -3.277
C -1.521 0.191 1.255
H -0.965 1.356 -3.557
H -1.890 1.396 5.001
C -0.728 0.788 3.455
C -1.749 0.749 2.505
C 0.735 -0.297 1.864
H 1.322 0.281 3.844
C -0.472 0.433 -3.830
H 1.710 -0.697 1.619
H 0.824 -1.769 -4.348

Bonds of each atom but hydrogen, with their lengths:
C3: C23 1.395, C25 1.389, H26 1.083
N6: H7 1.007, H22 1.007, C23 1.399
C8: C10 1.516, C15 1.515, C17 1.532, H18 1.095
C10: C8 1.516, H13 1.105, O16 1.207
C12: C17 1.504, C20 1.395, C25 1.394
C15: C8 1.515, C19 1.500, C27 1.335
O16: C10 1.207
C17: H1 1.089, C8 1.532, C12 1.504, H14 1.092
C19: H2 1.091, H5 1.090, C15 1.500, H29 1.088
C20: H4 1.084, C12 1.395, C24 1.388
C23: C3 1.395, N6 1.399, C24 1.395
C24: H9 1.082, C20 1.388, C23 1.395
C25: C3 1.389, C12 1.394, H28 1.082
C27: H11 1.082, C15 1.335, H21 1.081

Double bonds: C10=O16, C15=C27
Aromatic bonds: C3:C23, C3:C25, C12:C20, C12:C25, C20:C24, C23:C24

SMILES: C=C(C)[C@H](C=O)Cc1ccc(N)cc1

Atoms in the order of the SMILES: C27, C15, C19, C8, C10, O16, C17, C12, C25, C3, C23, N6, C24, C20

---

18
C6H7NO4
C 0.167 -1.793 1.065
H -2.451 2.941 -0.571
O -1.871 3.408 -1.178
H 1.257 0.337 -0.867
C -0.253 -0.504 0.459
C 1.526 -2.279 0.642
H -0.559 -2.573 0.828
H -0.551 2.392 -2.373
O 1.783 -3.473 1.208
H 2.663 -3.735 0.911
H 0.166 -1.711 2.154
H 0.168 3.253 -1.015
N -1.756 1.116 0.213
O -1.480 -0.094 0.840
C -0.709 1.394 -0.513
C -0.692 2.652 -1.320
C 0.295 0.390 -0.398
O 2.300 -1.720 -0.085

Bonds of each atom but hydrogen, with their lengths:
C1: C5 1.485, C6 1.504, H7 1.092, H11 1.092
O3: H2 0.961, C16 1.408
C5: C1 1.485, O14 1.349, C17 1.354
C6: C1 1.504, O9 1.346, O18 1.200
O9: C6 1.346, H10 0.965
N13: O14 1.390, C15 1.304
O14: C5 1.349, N13 1.390
C15: N13 1.304, C16 1.495, C17 1.425
C16: O3 1.408, H8 1.094, H12 1.093, C15 1.495
C17: H4 1.072, C5 1.354, C15 1.425
O18: C6 1.200

Double bond: C6=O18
Aromatic bonds: C5:O14, C5:C17, N13:O14, N13:C15, C15:C17

SMILES: O=C(O)Cc1cc(CO)no1

Atoms in the order of the SMILES: O18, C6, O9, C1, C5, C17, C15, C16, O3, N13, O14

---

29
C13H14N2
H -2.556 0.546 3.619
H -1.056 0.103 5.499
C -1.574 1.018 3.750
C -0.138 -0.321 0.448
C 0.281 -0.160 -2.015
C 2.584 0.020 -5.567
C -0.561 -0.207 -0.818
C 1.803 -0.040 -4.367
H 3.493 -0.444 -3.105
C -0.577 0.283 2.903
C 2.424 -0.293 -3.140
H -0.056 0.342 -5.369
H 0.256 -1.775 2.742
H 0.417 0.710 2.901
H -2.086 -0.276 1.390
C 0.423 0.149 -4.420
H -1.473 -1.702 3.320
H -1.661 2.048 3.405
C -0.322 0.088 -3.252
H 2.167 -0.560 -1.047
C -0.660 -1.208 2.805
H -1.629 -0.131 -0.998
H -1.772 1.546 5.720
N 3.218 0.069 -6.536
H -1.392 0.236 -3.296
C -1.030 -0.351 1.612
N -1.115 1.046 5.137
H 0.924 -0.388 0.664
C 1.669 -0.353 -1.982

Bonds of each atom but hydrogen, with their lengths:
C3: H1 1.097, C10 1.501, H18 1.090, N27 1.461
C4: C7 1.340, C26 1.467, H28 1.086
C5: C7 1.464, C19 1.398, C29 1.402
C6: C8 1.433, N24 1.159
C7: C4 1.340, C5 1.464, H22 1.086
C8: C6 1.433, C11 1.398, C16 1.394
C10: C3 1.501, H14 1.082, C21 1.497, C26 1.508
C11: C8 1.398, H9 1.080, C29 1.384
C16: C8 1.394, H12 1.080, C19 1.387
C19: C5 1.398, C16 1.387, H25 1.081
C21: C10 1.497, H13 1.079, H17 1.082, C26 1.515
N24: C6 1.159
C26: C4 1.467, C10 1.508, H15 1.082, C21 1.515
N27: H2 1.012, C3 1.461, H23 1.011
C29: C5 1.402, C11 1.384, H20 1.079

Double bond: C4=C7
Triple bond: C6#N24
Aromatic bonds: C5:C19, C5:C29, C8:C11, C8:C16, C11:C29, C16:C19

SMILES: N#Cc1ccc(/C=C/[C@H]2C[C@@H]2CN)cc1

Atoms in the order of the SMILES: N24, C6, C8, C16, C19, C5, C7, C4, C26, C21, C10, C3, N27, C29, C11